Electron affinities of radicals (computed, gas phase, 298.15 K, from a machine-learned potential, ±0.5 kcal/mol)

radical: anion; electron affinity (kcal/mol)
C=CCNC(=O)[C](C)N: C=CCNC(=O)[C-](C)N; 20.2
NC(=O)[C]1CCC(C2CC2)C1: NC(=O)[C-]1CCC(C2CC2)C1; 30.2
C=CCNC(=O)C(C)[NH]: C=CCNC(=O)C(C)[NH-]; 36.3
O=C[C](CCF)CC1CC1: O=C[C-](CCF)CC1CC1; 42.8
COCC(O)(O)C[CH]C#N: COCC(O)(O)C[CH-]C#N; 47.5
O=C[CH][SiH3]: O=C[CH-][SiH3]; 55.8
[NH]C(=O)C1CCC(C2CC2)C1: [NH-]C(=O)C1CCC(C2CC2)C1; 66.8
C=CC[N]C(=O)C(C)N: C=CC[N-]C(=O)C(C)N; 68.4
COCC([O])(O)CCC#N: COCC([O-])(O)CCC#N; 70.8
[NH]C(=O)c1cnccc1-c1ccccc1: [NH-]C(=O)c1cnccc1-c1ccccc1; 74.8